# Computed heats of reaction (gas phase, 298.15 K, ±2 kJ/mol)

reaction: type; reaction enthalpy (kJ/mol); Gibbs energy of reaction (kJ/mol); log10 K
CCC(CN)CCCl → C=CC(CC)CN + Cl: loss of hydrogen chloride; 58.0; 11.5; -2.0
CCC(CN)CCCl + O → CCC(CN)CCO + Cl: exchange of chlorine for hydroxyl; 18.6; 23.1; -4.0
CCC(CN)CCCl + ClCl → CCC(CCCl)C(N)Cl + Cl: chlorination of a saturated carbon; -139.7; -135.0; 23.6
CCC(CN)CCCl + C → CC + CC(CN)CCCl: exchange of groups with methane; 8.7; 5.3; -0.9